Conformers (calculated, gas phase, atoms numbered as in the SMILES, hydrogens last, ±0.4 kJ/mol):

Cc1cccc(/C=N\O)c1NC[C@H]1CCC[C@H]2CCCC[C@@H]2C1:

{"conformer": "1", "shape": "C5-C6-C7-N8 -36°; C7-N8-O9-H31 -177°; C6-C10-N11-C12 -72°; C10-N11-C12-C13 -176°; N11-C12-C13-C14 179°; C16 on C17 equatorial; C23 on C22 equatorial", "relative_energy_kj_per_mol": 0.0}
{"conformer": "2", "shape": "C5-C6-C7-N8 -36°; C7-N8-O9-H31 -177°; C6-C10-N11-C12 -71°; C10-N11-C12-C13 -176°; N11-C12-C13-C14 74°; C16 on C17 equatorial; C23 on C22 equatorial", "relative_energy_kj_per_mol": 9.0}
{"conformer": "3", "shape": "C5-C6-C7-N8 129°; C7-N8-O9-H31 -177°; C6-C10-N11-C12 -106°; C10-N11-C12-C13 66°; N11-C12-C13-C14 71°; C16 on C17 equatorial; C23 on C22 equatorial; hydrogen bond N11-H···O9 2.01 Å", "relative_energy_kj_per_mol": 10.4}
{"conformer": "4", "shape": "C5-C6-C7-N8 -36°; C7-N8-O9-H31 -177°; C6-C10-N11-C12 -68°; C10-N11-C12-C13 180°; N11-C12-C13-C14 63°; C16 on C17 equatorial; C23 on C22 equatorial", "relative_energy_kj_per_mol": 12.8}
{"conformer": "5", "shape": "C5-C6-C7-N8 -49°; C7-N8-O9-H31 -179°; C6-C10-N11-C12 -49°; C10-N11-C12-C13 -40°; N11-C12-C13-C14 178°", "relative_energy_kj_per_mol": 14.5}

Cc1cccc(/C=N/OC(C)(C)C)c1:

{"conformer": "1", "shape": "C5-C6-C7-N8 180°; C7-N8-O9-C10 179°; N8-O9-C10-C11 -179°", "relative_energy_kj_per_mol": 0.0}
{"conformer": "2", "shape": "C5-C6-C7-N8 0°; C7-N8-O9-C10 180°; N8-O9-C10-C11 180°", "relative_energy_kj_per_mol": 0.4}

Cc1cccc(/C=N\OC(C)(C)C)c1:

{"conformer": "1", "shape": "C5-C6-C7-N8 -178°; C7-N8-O9-C10 179°; N8-O9-C10-C11 -62°", "relative_energy_kj_per_mol": 0.0}
{"conformer": "2", "shape": "C5-C6-C7-N8 1°; C7-N8-O9-C10 -179°; N8-O9-C10-C11 -61°", "relative_energy_kj_per_mol": 0.3}
{"conformer": "3", "shape": "C5-C6-C7-N8 6°; C7-N8-O9-C10 178°; N8-O9-C10-C11 -61°", "relative_energy_kj_per_mol": 0.4}
{"conformer": "4", "shape": "C5-C6-C7-N8 0°; C7-N8-O9-C10 -179°; N8-O9-C10-C11 63°", "relative_energy_kj_per_mol": 0.6}

Cc1cccc(/C=N/c2cccc(N(C)C)c2)c1F:

{"conformer": "1", "shape": "C5-C6-C7-N8 1°; C7-N8-C9-C10 42°; C12-C13-N14-C15 163°", "relative_energy_kj_per_mol": 0.0}
{"conformer": "2", "shape": "C5-C6-C7-N8 -2°; C7-N8-C9-C10 -42°; C12-C13-N14-C15 19°", "relative_energy_kj_per_mol": 0.3}
{"conformer": "3", "shape": "C5-C6-C7-N8 1°; C7-N8-C9-C10 -139°; C12-C13-N14-C15 18°", "relative_energy_kj_per_mol": 0.7}
{"conformer": "4", "shape": "C5-C6-C7-N8 -2°; C7-N8-C9-C10 -139°; C12-C13-N14-C15 -163°", "relative_energy_kj_per_mol": 0.8}

Cc1cccc(CC(=O)[C@]23CCCC[C@@H]2SCC3)c1C:

{"conformer": "1", "shape": "C5-C6-C7-C8 -114°; C6-C7-C8-O9 -113°; C7-C8-C10-C11 -90°; C8 on C10 axial; C18 on C10 equatorial; S16 on C15 equatorial", "relative_energy_kj_per_mol": 0.0}
{"conformer": "2", "shape": "C5-C6-C7-C8 110°; C6-C7-C8-O9 114°; C7-C8-C10-C11 -48°; C8 on C10 axial; C18 on C10 equatorial; S16 on C15 equatorial", "relative_energy_kj_per_mol": 0.4}
{"conformer": "3", "shape": "C5-C6-C7-C8 -101°; C6-C7-C8-O9 -29°; C7-C8-C10-C11 -74°; C8 on C10 axial; C18 on C10 equatorial; S16 on C15 equatorial", "relative_energy_kj_per_mol": 0.5}
{"conformer": "4", "shape": "C5-C6-C7-C8 -109°; C6-C7-C8-O9 2°; C7-C8-C10-C11 -49°; C8 on C10 axial; C18 on C10 equatorial; S16 on C15 equatorial", "relative_energy_kj_per_mol": 2.1}
{"conformer": "5", "shape": "C5-C6-C7-C8 29°; C6-C7-C8-O9 -85°; C7-C8-C10-C11 150°; C8 on C10 axial; C18 on C10 equatorial; S16 on C15 equatorial", "relative_energy_kj_per_mol": 2.8}

Cc1cccc(C[C@H](Cc2nccc(N)n2)C(C)(C)C)c1:

{"conformer": "1", "shape": "C5-C6-C7-C8 -60°; C6-C7-C8-C9 -85°; C7-C8-C9-C10 57°; C8-C9-C10-N11 -120°; C13-C14-N15-H35 163°", "relative_energy_kj_per_mol": 0.0}
{"conformer": "2", "shape": "C5-C6-C7-C8 -60°; C6-C7-C8-C9 -85°; C7-C8-C9-C10 57°; C8-C9-C10-N11 64°; C13-C14-N15-H35 25°", "relative_energy_kj_per_mol": 1.6}
{"conformer": "3", "shape": "C5-C6-C7-C8 -75°; C6-C7-C8-C9 -70°; C7-C8-C9-C10 74°; C8-C9-C10-N11 -140°; C13-C14-N15-H35 -22°", "relative_energy_kj_per_mol": 4.9}
{"conformer": "4", "shape": "C5-C6-C7-C8 149°; C6-C7-C8-C9 -62°; C7-C8-C9-C10 148°; C8-C9-C10-N11 -44°; C13-C14-N15-H35 -166°", "relative_energy_kj_per_mol": 9.1}
{"conformer": "5", "shape": "C5-C6-C7-C8 154°; C6-C7-C8-C9 -63°; C7-C8-C9-C10 148°; C8-C9-C10-N11 -42°; C13-C14-N15-H35 22°", "relative_energy_kj_per_mol": 9.5}